Electron affinities of radicals, calculated (gas phase, 298.15 K, ±2 kJ/mol):

radical	anion	electron affinity (kJ/mol)
CN(C)CN=C[CH]C#N	CN(C)CN=C[CH-]C#N	241.5